Electron affinities of radicals (calculated, gas phase, 298.15 K, from a machine-learned potential, ±0.6 kcal/mol):

| radical | anion | electron affinity (kcal/mol) |
| --- | --- | --- |
| Cc1ccc(C#C[CH]C(N)=O)cc1 | Cc1ccc(C#C[CH-]C(N)=O)cc1 | 47.7 |
| Cc1ccc(C#C[CH]C#N)cc1 | Cc1ccc(C#C[CH-]C#N)cc1 | 50.4 |
| [CH2]S(=O)(=O)C#CC[Si](C)(C)C | [CH2-]S(=O)(=O)C#CC[Si](C)(C)C | 56.3 |
| Cc1ccc(C#CCC([NH])=O)cc1 | Cc1ccc(C#CCC([NH-])=O)cc1 | 70.6 |